Calculated acidities (gas phase, 298.15 K, machine-learned potential, ±1.8 kJ/mol):

Oc1nccnn1:

ion formed	atom	deprotonation enthalpy (kJ/mol)
[O-]c1nccnn1	O	1404

Oc1nnc(F)o1:

ion formed	atom	deprotonation enthalpy (kJ/mol)
[O-]c1nnc(F)o1	O	1332

Oc1nnc[nH]1:

ion formed	atom	deprotonation enthalpy (kJ/mol)
Oc1nnc[n-]1	N	1408
[O-]c1nnc[nH]1	O	1413

Oc1nnn[nH]1:

ion formed	atom	deprotonation enthalpy (kJ/mol)
[O-]c1nnn[nH]1	O	1367
Oc1nnn[n-]1	N	1379